**Calculated bond strengths (isolated molecules, 298.15 K, some bonds left out, from a machine-learned potential, ±2 kJ/mol)**

OCC1CCCC(CO)O1:

bond	radicals formed	bond dissociation enthalpy (kJ/mol)
O-H	[O]CC1CCCC(CO)O1 + hydrogen atom, [H]	446
C-H	OCC1[CH]CCC(CO)O1 + hydrogen atom, [H]	421
C-H	OCC1C[CH]CC(CO)O1 + hydrogen atom, [H]	418
C-H	OC[C]1CCCC(CO)O1 + hydrogen atom, [H]	402
C-O	hydroxyl radical, [OH] + [CH2]C1CCCC(CO)O1	401
C-H	O[CH]C1CCCC(CO)O1 + hydrogen atom, [H]	400
C-C	[CH2]O + OCC1CCC[CH]O1	362

OCC1CCCC(Cc2ccccc2)O1:

bond	radicals formed	bond dissociation enthalpy (kJ/mol)
C-H	OCC1CCCC(Cc2cc[c]cc2)O1 + hydrogen atom, [H]	472
C-H	OCC1CCCC(Cc2[c]cccc2)O1 + hydrogen atom, [H]	472
C-H	OCC1CCCC(Cc2c[c]ccc2)O1 + hydrogen atom, [H]	471
O-H	[O]CC1CCCC(Cc2ccccc2)O1 + hydrogen atom, [H]	448
C-C	[CH2]C1CCCC(CO)O1 + phenyl radical, [c]1ccccc1	438
C-H	OCC1[CH]CCC(Cc2ccccc2)O1 + hydrogen atom, [H]	421
C-H	OCC1CC[CH]C(Cc2ccccc2)O1 + hydrogen atom, [H]	421
C-H	OCC1C[CH]CC(Cc2ccccc2)O1 + hydrogen atom, [H]	414
C-O	hydroxyl radical, [OH] + [CH2]C1CCCC(Cc2ccccc2)O1	406
C-H	OC[C]1CCCC(Cc2ccccc2)O1 + hydrogen atom, [H]	405
C-H	OCC1CCC[C](Cc2ccccc2)O1 + hydrogen atom, [H]	402
C-H	O[CH]C1CCCC(Cc2ccccc2)O1 + hydrogen atom, [H]	398
C-H	OCC1CCCC([CH]c2ccccc2)O1 + hydrogen atom, [H]	380
C-C	[CH2]O + [CH]1CCCC(Cc2ccccc2)O1	365
C-C	OCC1CCC[CH]O1 + benzyl radical, [CH2]c1ccccc1	325

OCC1CCCC(Cl)O1:

bond	radicals formed	bond dissociation enthalpy (kJ/mol)
O-H	[O]CC1CCCC(Cl)O1 + hydrogen atom, [H]	446
C-H	OCC1[CH]CCC(Cl)O1 + hydrogen atom, [H]	422
C-H	OCC1C[CH]CC(Cl)O1 + hydrogen atom, [H]	418
C-H	OC[C]1CCCC(Cl)O1 + hydrogen atom, [H]	408
C-O	hydroxyl radical, [OH] + [CH2]C1CCCC(Cl)O1	406
C-H	OCC1CCC[C](Cl)O1 + hydrogen atom, [H]	405
C-H	O[CH]C1CCCC(Cl)O1 + hydrogen atom, [H]	403
C-C	[CH2]O + ClC1CCC[CH]O1	367
C-Cl	OCC1CCC[CH]O1 + chlorine atom, [Cl]	356

OCC1CCCC(c2ccccc2)O1:

bond	radicals formed	bond dissociation enthalpy (kJ/mol)
C-H	OCC1CCCC(c2cc[c]cc2)O1 + hydrogen atom, [H]	472
C-H	OCC1CCCC(c2c[c]ccc2)O1 + hydrogen atom, [H]	471
C-H	OCC1CCCC(c2[c]cccc2)O1 + hydrogen atom, [H]	471
O-H	[O]CC1CCCC(c2ccccc2)O1 + hydrogen atom, [H]	447
C-H	OCC1CC[CH]C(c2ccccc2)O1 + hydrogen atom, [H]	423
C-C	OCC1CCC[CH]O1 + phenyl radical, [c]1ccccc1	422
C-H	OCC1[CH]CCC(c2ccccc2)O1 + hydrogen atom, [H]	421
C-H	OCC1C[CH]CC(c2ccccc2)O1 + hydrogen atom, [H]	414
C-O	hydroxyl radical, [OH] + [CH2]C1CCCC(c2ccccc2)O1	405
C-H	OC[C]1CCCC(c2ccccc2)O1 + hydrogen atom, [H]	404
C-H	O[CH]C1CCCC(c2ccccc2)O1 + hydrogen atom, [H]	399
C-C	[CH2]O + [CH]1CCCC(c2ccccc2)O1	365
C-H	OCC1CCC[C](c2ccccc2)O1 + hydrogen atom, [H]	360

SC1CCCC(Br)O1:

bond	radicals formed	bond dissociation enthalpy (kJ/mol)
C-H	SC1[CH]CCC(Br)O1 + hydrogen atom, [H]	420
C-H	SC1C[CH]CC(Br)O1 + hydrogen atom, [H]	417
C-H	SC1CCC[C](Br)O1 + hydrogen atom, [H]	412
C-H	S[C]1CCCC(Br)O1 + hydrogen atom, [H]	391
S-H	[S]C1CCCC(Br)O1 + hydrogen atom, [H]	367
C-S	sulfanyl radical, [SH] + BrC1CCC[CH]O1	306
C-Br	SC1CCC[CH]O1 + bromine atom, [Br]	296

SC1CCCC(Cc2ccccc2)O1:

bond	radicals formed	bond dissociation enthalpy (kJ/mol)
C-H	SC1CCCC(Cc2cc[c]cc2)O1 + hydrogen atom, [H]	472
C-H	SC1CCCC(Cc2[c]cccc2)O1 + hydrogen atom, [H]	470
C-H	SC1CCCC(Cc2c[c]ccc2)O1 + hydrogen atom, [H]	470
C-C	[CH2]C1CCCC(S)O1 + phenyl radical, [c]1ccccc1	435
C-H	SC1CC[CH]C(Cc2ccccc2)O1 + hydrogen atom, [H]	419
C-H	SC1C[CH]CC(Cc2ccccc2)O1 + hydrogen atom, [H]	414
C-H	SC1[CH]CCC(Cc2ccccc2)O1 + hydrogen atom, [H]	413
C-H	SC1CCC[C](Cc2ccccc2)O1 + hydrogen atom, [H]	401
C-H	S[C]1CCCC(Cc2ccccc2)O1 + hydrogen atom, [H]	388
C-H	SC1CCCC([CH]c2ccccc2)O1 + hydrogen atom, [H]	381
S-H	[S]C1CCCC(Cc2ccccc2)O1 + hydrogen atom, [H]	365
C-C	SC1CCC[CH]O1 + benzyl radical, [CH2]c1ccccc1	323
C-S	sulfanyl radical, [SH] + [CH]1CCCC(Cc2ccccc2)O1	304